## Calculated conformers (isolated molecules, atoms numbered as in the SMILES, hydrogens last, ±0.004 eV)

### CC[C@H]1N[C@H](S)C[C@H]1C/N=C\c1ncc(N(C)C)cc1C(C)(C)C

{"conformer": "1", "shape": "C1-C2-C3-N4 178°; N4-C5-S6-H33 -73°; C7-C8-C9-N10 -62°; C8-C9-N10-C11 -132°; N10-C11-C12-N13 -64°", "energy_above_the_lowest_ev": 0.000}
{"conformer": "2", "shape": "C1-C2-C3-N4 61°; N4-C5-S6-H33 -67°; C7-C8-C9-N10 -62°; C8-C9-N10-C11 -150°; N10-C11-C12-N13 -57°", "energy_above_the_lowest_ev": 0.039}
{"conformer": "3", "shape": "C1-C2-C3-N4 -38°; N4-C5-S6-H33 -71°; C7-C8-C9-N10 -64°; C8-C9-N10-C11 123°; N10-C11-C12-N13 -79°", "energy_above_the_lowest_ev": 0.063}
{"conformer": "4", "shape": "C1-C2-C3-N4 -53°; N4-C5-S6-H33 -70°; C7-C8-C9-N10 -61°; C8-C9-N10-C11 -101°; N10-C11-C12-N13 75°", "energy_above_the_lowest_ev": 0.064}
{"conformer": "5", "shape": "C1-C2-C3-N4 175°; N4-C5-S6-H33 74°; C7-C8-C9-N10 58°; C8-C9-N10-C11 -122°; N10-C11-C12-N13 78°", "energy_above_the_lowest_ev": 0.110}

### NC[C@H]1C(=O)NC(=O)[C@@H]1S

{"conformer": "1", "shape": "H11-N1-C2-C3 81°; N1-C2-C3-C4 -56°; C7-C9-S10-H18 52°", "energy_above_the_lowest_ev": 0.000}
{"conformer": "2", "shape": "H11-N1-C2-C3 81°; N1-C2-C3-C4 -56°; C7-C9-S10-H18 -59°", "energy_above_the_lowest_ev": 0.045}
{"conformer": "3", "shape": "H11-N1-C2-C3 -63°; N1-C2-C3-C4 72°; C7-C9-S10-H18 48°", "energy_above_the_lowest_ev": 0.069}
{"conformer": "4", "shape": "H11-N1-C2-C3 172°; N1-C2-C3-C4 -178°; C7-C9-S10-H18 53°", "energy_above_the_lowest_ev": 0.075}
{"conformer": "5", "shape": "H11-N1-C2-C3 66°; N1-C2-C3-C4 66°; C7-C9-S10-H18 53°", "energy_above_the_lowest_ev": 0.076}